Conformers of C=Cc1cccc(NC(=O)c2cnc3ncsc3c2)c1 (computed, isolated molecules, atoms numbered as in the SMILES, hydrogens last, ±0.4 kJ/mol)

conformer	shape	relative energy (kJ/mol)
1	C1-C2-C3-C4 180°; C6-C7-N8-C9 -174°; C7-N8-C9-O10 1°; N8-C9-C11-C12 25°	0.0
2	C1-C2-C3-C4 3°; C6-C7-N8-C9 7°; C7-N8-C9-O10 2°; N8-C9-C11-C12 25°	1.3
3	C1-C2-C3-C4 -173°; C6-C7-N8-C9 173°; C7-N8-C9-O10 -2°; N8-C9-C11-C12 153°	4.8
4	C1-C2-C3-C4 12°; C6-C7-N8-C9 174°; C7-N8-C9-O10 -3°; N8-C9-C11-C12 153°	6.1
5	C1-C2-C3-C4 170°; C6-C7-N8-C9 -9°; C7-N8-C9-O10 -2°; N8-C9-C11-C12 151°	6.2